Computed positions (bohr) and forces (hartree/bohr, ±0.00018), distorted molecules. Atoms in the order of the SMILES, hydrogens last

# O=C(O)N(Br)c1ccc(Cl)cc1

Energy above the relaxed shape: 0.0058 hartree

17
positions, forces
O -4.573 1.811 -1.682 0.0076 0.0011 0.0037
C -4.676 0.704 0.306 -0.0073 -0.0160 0.0091
O -6.892 0.275 1.544 0.0036 0.0070 -0.0066
N -2.651 -0.409 1.562 0.0008 0.0145 -0.0199
Br -3.092 -2.181 4.503 -0.0014 -0.0027 0.0051
C -0.120 -0.310 0.517 -0.0280 0.0057 0.0246
C 1.829 0.537 2.054 -0.0103 0.0051 0.0259
C 4.239 0.680 1.102 0.0009 -0.0069 -0.0025
C 4.602 -0.026 -1.390 0.0069 0.0010 -0.0030
Cl 7.644 0.122 -2.584 0.0005 -0.0008 -0.0025
C 2.641 -0.832 -2.929 0.0129 0.0029 0.0072
C 0.231 -1.008 -1.944 0.0212 0.0074 -0.0012
H -8.178 1.097 0.514 0.0081 -0.0042 0.0050
H 1.431 1.071 4.056 0.0034 -0.0059 -0.0212
H 5.818 1.178 2.264 0.0040 0.0049 0.0026
H 3.114 -1.323 -4.818 -0.0028 -0.0037 -0.0127
H -1.294 -1.496 -3.096 -0.0203 -0.0096 -0.0135

Bond to hydrogen, length, relaxed length, force on H away from its neighbour:
O3–H13 1.841 1.821 -0.0103
C7–H14 2.110 2.041 -0.0223
C8–H15 2.023 2.039 0.0058
C11–H16 2.008 2.040 0.0122
C12–H17 1.973 2.039 0.0260

# CS(=O)(=O)[C@H]1C[C@@H]1/C=C/C(N)=O

Energy above the relaxed shape: 0.0775 hartree

23
positions, forces
C 3.304 -3.069 4.078 -0.1385 0.1085 0.1379
S -0.111 -4.128 3.673 0.0905 0.0405 -0.0433
O -0.002 -6.716 3.754 -0.0001 -0.0975 0.0003
O -1.712 -2.866 5.295 -0.0464 0.0464 0.0481
C -0.730 -3.163 0.584 -0.0396 0.0190 0.0179
C -3.557 -2.640 0.147 0.0555 0.0326 -0.0241
C -1.531 -0.412 0.382 -0.0096 -0.0260 -0.0426
C -0.671 0.927 -2.020 -0.0212 0.0503 0.0894
C -0.249 3.484 -1.905 0.0207 -0.0711 -0.0939
C 0.711 4.549 -4.414 -0.0165 0.0745 0.0544
N 1.254 7.168 -4.359 -0.0180 0.0054 0.0716
O 0.875 3.474 -6.350 0.0064 -0.0425 -0.0444
H 3.664 -3.633 6.124 0.0029 0.0065 -0.0318
H 4.192 -3.875 2.779 0.0853 -0.0676 -0.1083
H 3.073 -0.849 3.936 0.0158 -0.0472 0.0013
H 0.322 -4.030 -0.895 0.0077 -0.0049 -0.0060
H -4.862 -2.680 1.627 -0.0135 -0.0065 0.0204
H -4.213 -2.910 -1.753 -0.0030 -0.0051 -0.0021
H -1.747 0.627 2.111 0.0051 0.0041 0.0025
H -0.536 -0.110 -3.664 0.0052 -0.0169 -0.0352
H -0.241 4.582 -0.346 -0.0046 0.0305 0.0504
H 1.559 8.067 -5.949 0.0040 0.0056 -0.0232
H 0.768 8.392 -2.795 0.0119 -0.0385 -0.0394

Bond to hydrogen, length, relaxed length, force on H away from its neighbour:
C1–H13 2.153 2.056 -0.0314
C1–H14 1.768 2.053 0.1532
C1–H15 2.236 2.051 -0.0486
C5–H16 2.011 2.042 0.0106
C6–H17 1.974 2.040 0.0244
C6–H18 2.028 2.040 0.0036
C7–H19 2.029 2.045 0.0037
C8–H20 1.948 2.053 0.0391
C9–H21 1.907 2.048 0.0587
N11–H22 1.852 1.896 0.0233
N11–H23 2.045 1.892 -0.0560